## Electron affinities of radicals, computed (isolated molecules, 298.15 K, ±2 kJ/mol)

radical,anion,electron affinity (kJ/mol)
C=CC([SiH3])[N]C=CB(O)O,C=CC([SiH3])[N-]C=CB(O)O,206
O=C([CH]C(F)(F)F)C=Cc1ccncc1,O=C(C=Cc1ccncc1)[CH-]C(F)(F)F,305
C=CC([SiH3])NC=CB([O])O,C=CC([SiH3])NC=CB([O-])O,315
CC(C)(C)c1ccc2c(c1)[N]C(F)=N2,CC(C)(C)c1ccc2nc(F)[n-]c2c1,317